Relaxed molecules, computed positions (Å). Atoms in the order of the SMILES, hydrogens last

C=C(CO/C=C\C1CC1)C(F)F

24
C=C(CO/C=C\C1CC1)C(F)F
C -0.607 1.391 -1.820
C -0.877 0.189 -2.322
C -0.410 -1.105 -1.713
O 0.259 -0.921 -0.485
C -0.571 -0.711 0.583
C -0.102 -0.305 1.762
C 1.311 -0.012 2.047
C 1.646 1.077 3.038
C 1.867 -0.359 3.406
C -1.690 0.069 -3.566
F -1.012 -0.645 -4.509
F -2.837 -0.625 -3.319
H -0.966 2.286 -2.309
H -0.029 1.502 -0.914
H 0.300 -1.589 -2.383
H -1.261 -1.783 -1.590
H -1.621 -0.914 0.411
H -0.819 -0.201 2.566
H 1.984 -0.126 1.210
H 2.510 1.691 2.838
H 0.816 1.592 3.499
H 2.882 -0.723 3.454
H 1.185 -0.808 4.112
H -1.960 1.031 -3.997

C=C(C)/C(O)=C\C(C)=O

19
C=C(C)/C(O)=C\C(C)=O
C -1.675 -1.371 1.347
C -0.758 -0.414 1.178
C 0.394 -0.195 2.111
C -0.943 0.558 0.069
O -2.055 1.331 0.175
C -0.143 0.759 -0.993
C 1.038 -0.054 -1.306
C 1.795 0.359 -2.544
O 1.399 -1.006 -0.634
H -1.602 -2.068 2.170
H -2.491 -1.501 0.650
H 1.334 -0.310 1.577
H 0.360 0.811 2.532
H 0.361 -0.915 2.926
H -2.519 1.067 0.976
H -0.422 1.542 -1.686
H 2.155 1.383 -2.436
H 1.133 0.338 -3.411
H 2.632 -0.314 -2.701